**Conformers, calculated (gas phase, atoms numbered as in the SMILES, hydrogens last, ±0.4 kJ/mol)**

Br[C@@H]1CCC[C@H](c2ccccc2)N1:

conformer: shape, ΔE (kJ/mol)
1: C5-C6-C7-C8 104°; Br1 on C2 equatorial; C7 on C6 equatorial, 0.00
2: C5-C6-C7-C8 111°, 2.24
3: C5-C6-C7-C8 -176°; Br1 on C2 equatorial; C7 on C6 equatorial, 10.05

CC(C)c1cnc([C@@H](C)O)c(N)c1:

1: C1-C2-C4-C5 -118°; N6-C7-C8-C9 -105°; C7-C8-O10-H26 -16°; C7-C11-N12-H27 28°; hydrogen bond O10-H···N6 1.97 Å, 0.00
2: C1-C2-C4-C5 62°; N6-C7-C8-C9 -105°; C7-C8-O10-H26 -16°; C7-C11-N12-H27 158°; hydrogen bond O10-H···N6 1.97 Å, 1.81
3: C1-C2-C4-C5 -122°; N6-C7-C8-C9 -4°; C7-C8-O10-H26 -66°; C7-C11-N12-H27 36°; hydrogen bond N12-H···O10 2.13 Å, 1.93
4: C1-C2-C4-C5 -118°; N6-C7-C8-C9 101°; C7-C8-O10-H26 -177°; C7-C11-N12-H27 -32°; hydrogen bond N12-H···O10 2.03 Å, 5.90
5: C1-C2-C4-C5 -123°; N6-C7-C8-C9 97°; C7-C8-O10-H26 59°; C7-C11-N12-H27 148°; hydrogen bond N12-H···O10 2.10 Å, 6.90

FC(F)(F)Oc1nc(SC(F)(F)F)n[nH]1:

1: F1-C2-O5-C6 62°; C2-O5-C6-N7 -1°; N7-C8-S9-C10 -64°; C8-S9-C10-F11 69°, 0.00
2: F1-C2-O5-C6 -179°; C2-O5-C6-N7 -2°; N7-C8-S9-C10 58°; C8-S9-C10-F11 -71°, 0.07
3: F1-C2-O5-C6 61°; C2-O5-C6-N7 -1°; N7-C8-S9-C10 179°; C8-S9-C10-F11 61°, 1.45
4: F1-C2-O5-C6 54°; C2-O5-C6-N7 -122°; N7-C8-S9-C10 176°; C8-S9-C10-F11 63°, 7.44
5: F1-C2-O5-C6 60°; C2-O5-C6-N7 179°; N7-C8-S9-C10 1°; C8-S9-C10-F11 -63°, 11.54